Computed bond strengths (gas phase, 298.15 K, from a machine-learned potential, ±0.03 eV):

**CN(C)c1cccc(C(=O)CC(C)(C)C)c1**

bond	radicals formed	bond dissociation enthalpy (eV)
C-H	CN(C)c1cc[c]c(C(=O)CC(C)(C)C)c1 + hydrogen atom, [H]	4.874
C-H	CN(C)c1c[c]cc(C(=O)CC(C)(C)C)c1 + hydrogen atom, [H]	4.870
C-H	CN(C)c1[c]ccc(C(=O)CC(C)(C)C)c1 + hydrogen atom, [H]	4.825
C-H	CN(C)c1[c]c(C(=O)CC(C)(C)C)ccc1 + hydrogen atom, [H]	4.779
C-H	[CH2]C(C)(C)CC(=O)c1cccc(N(C)C)c1 + hydrogen atom, [H]	4.449
C-C	CN(C)c1c[c]ccc1 + CC(C)(C)C[C]=O	4.202
C-N	C[N]C + CC(C)(C)CC(=O)c1c[c]ccc1	4.124
C-H	CN(C)c1cccc(C(=O)[CH]C(C)(C)C)c1 + hydrogen atom, [H]	4.004
C-H	[CH2]N(C)c1cccc(C(=O)CC(C)(C)C)c1 + hydrogen atom, [H]	3.906
C-C	C[C](C)CC(=O)c1cccc(N(C)C)c1 + methyl radical, [CH3]	3.724
C-C	CN(C)c1cccc([C]=O)c1 + [CH2]C(C)(C)C	3.624
C-C	[CH2]C(=O)c1cccc(N(C)C)c1 + tert-butyl radical, C[C](C)C	3.482
C-N	methyl radical, [CH3] + C[N]c1cccc(C(=O)CC(C)(C)C)c1	3.053

**O=Cc1cccc([N+](=O)[O-])c1-c1ccccc1**

bond	radicals formed	bond dissociation enthalpy (eV)
C-C	O=Cc1[c]c([N+](=O)[O-])ccc1 + phenyl radical, [c]1ccccc1	5.016
C-H	O=Cc1cc[c]c([N+](=O)[O-])c1-c1ccccc1 + hydrogen atom, [H]	5.001
C-H	O=Cc1[c]ccc([N+](=O)[O-])c1-c1ccccc1 + hydrogen atom, [H]	4.999
C-H	O=Cc1c[c]cc([N+](=O)[O-])c1-c1ccccc1 + hydrogen atom, [H]	4.933
C-H	O=Cc1cccc([N+](=O)[O-])c1-c1[c]cccc1 + hydrogen atom, [H]	4.917
C-H	O=Cc1cccc([N+](=O)[O-])c1-c1cc[c]cc1 + hydrogen atom, [H]	4.909
C-H	O=Cc1cccc([N+](=O)[O-])c1-c1c[c]ccc1 + hydrogen atom, [H]	4.904
C-C	formyl radical, [CH]=O + O=[N+]([O-])c1ccc[c]c1-c1ccccc1	4.210
C-H	O=[C]c1cccc([N+](=O)[O-])c1-c1ccccc1 + hydrogen atom, [H]	3.945
C-N	O=Cc1ccc[c]c1-c1ccccc1 + O=[N+][O-]	2.987

**COP(=O)(OC)OC(C)CCO**

bond	radicals formed	bond dissociation enthalpy (eV)
O-P	CO[P](=O)OC + CC([O])CCO	5.105
O-P	methoxy radical, C[O] + CO[P](=O)OC(C)CCO	4.969
O-H	COP(=O)(OC)OC(C)CC[O] + hydrogen atom, [H]	4.701
C-H	[CH2]C(CCO)OP(=O)(OC)OC + hydrogen atom, [H]	4.475
C-H	[CH2]OP(=O)(OC)OC(C)CCO + hydrogen atom, [H]	4.381
C-H	COP(=O)(OC)OC(C)[CH]CO + hydrogen atom, [H]	4.364
C-O	[CH2]CC(C)OP(=O)(OC)OC + hydroxyl radical, [OH]	4.294
C-H	COP(=O)(OC)O[C](C)CCO + hydrogen atom, [H]	4.280
C-O	COP([O])(=O)OC + C[CH]CCO	4.278
C-C	C[CH]OP(=O)(OC)OC + [CH2]CO	4.126
C-H	COP(=O)(OC)OC(C)C[CH]O + hydrogen atom, [H]	4.110
C-O	methyl radical, [CH3] + COP([O])(=O)OC(C)CCO	4.070
C-C	[CH2]C(C)OP(=O)(OC)OC + [CH2]O	4.018
C-C	COP(=O)(OC)O[CH]CCO + methyl radical, [CH3]	3.991

**C=COC(C=C)c1ccc(OC)cc1**

bond	radicals formed	bond dissociation enthalpy (eV)
C-H	[CH]=COC(C=C)c1ccc(OC)cc1 + hydrogen atom, [H]	4.897
C-H	C=COC(C=C)c1c[c]c(OC)cc1 + hydrogen atom, [H]	4.883
C-H	C=COC(C=C)c1[c]cc(OC)cc1 + hydrogen atom, [H]	4.879
C-H	[CH]=CC(OC=C)c1ccc(OC)cc1 + hydrogen atom, [H]	4.839
C-H	C=[C]OC(C=C)c1ccc(OC)cc1 + hydrogen atom, [H]	4.746
C-H	C=[C]C(OC=C)c1ccc(OC)cc1 + hydrogen atom, [H]	4.745
C-O	C=COC(C=C)c1cc[c]cc1 + methoxy radical, C[O]	4.420
C-O	vinyl radical, [CH]=C + C=CC([O])c1ccc(OC)cc1	4.385
C-H	[CH2]Oc1ccc(C(C=C)OC=C)cc1 + hydrogen atom, [H]	4.231
C-C	C=C[CH]OC=C + COc1cc[c]cc1	3.777
C-C	C=CO[CH]c1ccc(OC)cc1 + vinyl radical, [CH]=C	3.770
C-H	C=CO[C](C=C)c1ccc(OC)cc1 + hydrogen atom, [H]	3.462
C-O	C=COC(C=C)c1ccc([O])cc1 + methyl radical, [CH3]	2.800
C-O	C=C[O] + C=C[CH]c1ccc(OC)cc1	1.896